Computed positions (Å), relaxed positions (Å), forces (kJ/mol/Å, ±0.9) and work on the way back, half of force times distance (kJ/mol), distorted molecules. Atoms in the order of the SMILES, hydrogens last

CC#C/C=C\C=C\S(C)(=O)=O:

atom  x (Å)   y (Å)   z (Å)   x0 (Å)  y0 (Å)  z0 (Å)  Fx (kJ/mol/Å)  Fy (kJ/mol/Å)  Fz (kJ/mol/Å)  work (kJ/mol)
C1    -2.059  1.351   -3.456  -2.053  1.344   -3.462  37.9           -34.0          -66.0          0.4
C2    -1.859  1.620   -2.048  -1.859  1.626   -2.045  25.1           59.4           264.0          0.6
C3    -1.719  1.863   -0.843  -1.688  1.851   -0.869  -6.9           -63.7          -277.1         3.9
C4    -1.458  2.124   0.521   -1.483  2.121   0.511   -113.1         107.5          -39.4          1.4
C5    -0.561  1.466   1.254   -0.593  1.462   1.283   -29.4          -13.6          121.6          2.3
C6    0.216   0.373   0.746   0.248   0.399   0.781   150.7          28.5           305.8          8.1
C7    1.137   -0.248  1.537   1.142   -0.256  1.533   -52.2          -13.9          -217.8         0.4
S8    2.168   -1.479  0.776   2.167   -1.481  0.816   226.3          42.9           501.3          9.9
C9    1.591   -2.953  1.602   1.606   -2.979  1.568   155.3          -94.3          -69.4          3.6
O10   3.543   -1.270  1.260   3.507   -1.247  1.267   -188.7         -13.7          -81.1          3.0
O11   1.897   -1.551  -0.583  1.875   -1.560  -0.585  -70.7          -24.0          -294.6         1.2
H12   -1.312  0.607   -3.813  -1.339  0.596   -3.802  -56.5          40.6           23.0           0.7
H13   -1.905  2.265   -4.054  -1.912  2.245   -4.055  -21.9          -33.2          22.5           0.4
H14   -3.070  0.954   -3.621  -3.057  0.969   -3.645  33.6           16.4           -10.2          0.5
H15   -2.067  2.936   0.943   -2.082  2.906   0.951   42.4           -43.1          5.0            0.3
H16   -0.524  1.727   2.322   -0.500  1.738   2.324   32.1           -19.8          -54.2          0.2
H17   0.162   0.131   -0.252  0.154   0.127   -0.264  -24.5          -58.9          -205.3         1.4
H18   1.331   -0.028  2.555   1.330   -0.046  2.578   11.9           16.2           73.9           0.7
H19   0.595   -3.139  1.281   0.574   -3.155  1.281   -86.6          -11.5          -5.9           1.0
H20   1.707   -2.935  2.692   1.712   -2.896  2.647   -4.1           33.1           -41.9          1.6
H21   2.248   -3.773  1.185   2.253   -3.765  1.186   -60.7          79.2           45.8           0.2

Sum of the work: 41.7 kJ/mol. Energy above the relaxed shape: 41.5 kJ/mol

COC(=O)CSSCCC(C)=O:

atom  x (Å)   y (Å)   z (Å)   x0 (Å)  y0 (Å)  z0 (Å)  Fx (kJ/mol/Å)  Fy (kJ/mol/Å)  Fz (kJ/mol/Å)  work (kJ/mol)
C1    -2.337  -2.526  -1.044  -2.337  -2.526  -1.044  -1.5           3.6            -1.3           0.0
O2    -2.418  -1.111  -1.254  -2.418  -1.111  -1.254  -2.0           -6.9           -2.5           0.0
C3    -1.684  -0.383  -0.410  -1.684  -0.383  -0.410  31.3           45.1           -64.8          0.0
O4    -1.044  -0.851  0.500   -1.044  -0.851  0.500   7.0            -4.3           12.9           0.0
C5    -1.723  1.079   -0.745  -1.723  1.079   -0.745  4.1            44.2           -117.9         0.0
S6    -0.522  1.518   -2.528  -0.722  1.445   -2.231  -196.7         -29.2          249.4          57.8
S7    0.819   0.137   -2.177  0.819   0.137   -2.177  99.1           -76.2          -25.1          0.0
C8    2.093   0.880   -1.106  2.093   0.880   -1.106  16.8           4.6            -4.6           0.0
C9    2.123   0.326   0.309   2.123   0.326   0.309   -5.1           -2.4           -2.3           0.0
C10   1.221   1.054   1.285   1.221   1.054   1.285   -1.9           2.2            -0.1           0.0
C11   1.048   0.409   2.631   1.048   0.409   2.631   1.1            2.2            0.4            0.0
O12   0.694   2.108   0.999   0.694   2.108   0.999   2.6            -1.2           0.8            0.0
H13   -2.974  -2.967  -1.801  -2.974  -2.967  -1.801  0.3            -0.2           0.4            0.0
H14   -1.308  -2.858  -1.164  -1.308  -2.858  -1.164  -0.1           -0.8           0.6            0.0
H15   -2.684  -2.781  -0.048  -2.684  -2.781  -0.048  -0.6           -1.1           1.4            0.0
H16   -2.735  1.382   -1.011  -2.735  1.382   -1.011  13.1           3.5            -19.9          0.0
H17   -1.347  1.650   0.095   -1.347  1.650   0.095   34.5           18.1           -31.5          0.0
H18   1.935   1.956   -1.101  1.935   1.956   -1.101  -3.5           1.0            -0.2           0.0
H19   3.032   0.666   -1.616  3.032   0.666   -1.616  1.5            2.3            5.4            0.0
H20   1.872   -0.737  0.329   1.872   -0.737  0.329   0.3            -0.8           1.0            0.0
H21   3.136   0.408   0.716   3.136   0.408   0.716   0.1            -0.9           -1.7           0.0
H22   2.010   0.100   3.038   2.010   0.100   3.038   0.3            0.0            -0.4           0.0
H23   0.434   -0.480  2.500   0.434   -0.480  2.500   -1.5           -1.9           0.1            0.0
H24   0.556   1.098   3.311   0.556   1.098   3.311   0.6            -0.9           -0.6           0.0

Sum of the work: 57.8 kJ/mol. Energy above the relaxed shape: 77.2 kJ/mol